# Conformers, calculated (gas phase, atoms numbered as in the SMILES, hydrogens last, machine-learned potential, ±0.004 eV)

## CC(C)(C)c1cnn(CCC[C@H]2CC[C@@H]3CC[C@@H]3C2)n1

conformer: shape | ΔE (eV)
1: C1-C2-C5-C6 5°; N7-N8-C9-C10 -107°; N8-C9-C10-C11 53°; C9-C10-C11-C12 56°; C10-C11-C12-C13 62° | 0.000
2: C1-C2-C5-C6 49°; N7-N8-C9-C10 115°; N8-C9-C10-C11 -52°; C9-C10-C11-C12 -57°; C10-C11-C12-C13 178° | 0.018
3: C1-C2-C5-C6 122°; N7-N8-C9-C10 65°; N8-C9-C10-C11 60°; C9-C10-C11-C12 -171°; C10-C11-C12-C13 175° | 0.019
4: C1-C2-C5-C6 4°; N7-N8-C9-C10 -92°; N8-C9-C10-C11 179°; C9-C10-C11-C12 174°; C10-C11-C12-C13 65° | 0.042
5: C1-C2-C5-C6 -2°; N7-N8-C9-C10 87°; N8-C9-C10-C11 -175°; C9-C10-C11-C12 -58°; C10-C11-C12-C13 180° | 0.045

## CC(C)(C)c1cnnc(CC(=O)C2CC2)c1

1: C1-C2-C5-C6 -179°; N8-C9-C10-C11 -102°; C9-C10-C11-O12 -109°; C10-C11-C13-C14 147° | 0.000
2: C1-C2-C5-C6 180°; N8-C9-C10-C11 -104°; C9-C10-C11-O12 -111°; C10-C11-C13-C14 149° | 0.000
3: C1-C2-C5-C6 -118°; N8-C9-C10-C11 105°; C9-C10-C11-O12 110°; C10-C11-C13-C14 146° | 0.015
4: C1-C2-C5-C6 -62°; N8-C9-C10-C11 120°; C9-C10-C11-O12 9°; C10-C11-C13-C14 -147° | 0.026

## CC(C)(C)c1cnnc(Nc2ccncc2)c1O

1: C1-C2-C5-C6 122°; N8-C9-N10-C11 -106°; C9-N10-C11-C12 -16°; C9-C17-O18-H34 7° | 0.000
2: C1-C2-C5-C6 -119°; N8-C9-N10-C11 -1°; C9-N10-C11-C12 -179°; C9-C17-O18-H34 180° | 0.050

## CC(C)(C)c1cnnc(OC(F)(F)F)n1

1: C1-C2-C5-C6 -1°; N8-C9-O10-C11 -180°; C9-O10-C11-F12 -61° | 0.000
2: C1-C2-C5-C6 -2°; N8-C9-O10-C11 1°; C9-O10-C11-F12 -62° | 0.008